**Conformers of CO[C@@H](c1nc[nH]n1)n1cnc(C(=O)O)c1, computed (isolated molecules, atoms numbered as in the SMILES, hydrogens last, from a machine-learned potential, ±0.1 kcal/mol)**

conformer: shape | energy above the lowest (kcal/mol)
1: C1-O2-C3-C4 -72°; O2-C3-C4-N5 65°; O2-C3-N9-C10 79°; N11-C12-C13-O14 180°; C12-C13-O15-H24 0°; hydrogen bond O15-H···N11 2.09 Å | 0.00
2: C1-O2-C3-C4 -73°; O2-C3-C4-N5 66°; O2-C3-N9-C10 -102°; N11-C12-C13-O14 180°; C12-C13-O15-H24 0°; hydrogen bond O15-H···N11 2.08 Å | 0.06
3: C1-O2-C3-C4 -70°; O2-C3-C4-N5 -111°; O2-C3-N9-C10 79°; N11-C12-C13-O14 -180°; C12-C13-O15-H24 0°; hydrogen bond O15-H···N11 2.09 Å | 0.75
4: C1-O2-C3-C4 64°; O2-C3-C4-N5 -128°; O2-C3-N9-C10 -70°; N11-C12-C13-O14 -180°; C12-C13-O15-H24 0°; hydrogen bond O15-H···N11 2.09 Å | 1.18
5: C1-O2-C3-C4 173°; O2-C3-C4-N5 65°; O2-C3-N9-C10 -58°; N11-C12-C13-O14 -180°; C12-C13-O15-H24 -180° | 1.36